Bond strengths, calculated (isolated molecules, 298.15 K, ±3 kJ/mol)

CN(C)c1ccc2nc(C(=O)O)[nH]c2c1

{"bond": "C-N", "radicals_formed": "[CH3] + C[N]c1ccc2nc(C(=O)O)[nH]c2c1", "bond_dissociation_enthalpy_kj_per_mol": 289.1}
{"bond": "C-N", "radicals_formed": "C[N]C + O=C(O)c1nc2cc[c]cc2[nH]1", "bond_dissociation_enthalpy_kj_per_mol": 397.4}
{"bond": "C-C", "radicals_formed": "CN(C)c1ccc2n[c][nH]c2c1 + O=[C]O", "bond_dissociation_enthalpy_kj_per_mol": 470.0}
{"bond": "C-O", "radicals_formed": "CN(C)c1ccc2nc([C]=O)[nH]c2c1 + [OH]", "bond_dissociation_enthalpy_kj_per_mol": 471.4}
{"bond": "C-H", "radicals_formed": "[CH2]N(C)c1ccc2nc(C(=O)O)[nH]c2c1 + [H]", "bond_dissociation_enthalpy_kj_per_mol": 376.9}
{"bond": "C-H", "radicals_formed": "CN(C)c1[c]cc2nc(C(=O)O)[nH]c2c1 + [H]", "bond_dissociation_enthalpy_kj_per_mol": 466.0}
{"bond": "C-H", "radicals_formed": "CN(C)c1c[c]c2nc(C(=O)O)[nH]c2c1 + [H]", "bond_dissociation_enthalpy_kj_per_mol": 478.7}
{"bond": "O-H", "radicals_formed": "CN(C)c1ccc2nc(C([O])=O)[nH]c2c1 + [H]", "bond_dissociation_enthalpy_kj_per_mol": 477.1}
{"bond": "N-H", "radicals_formed": "CN(C)c1ccc2c(c1)[N]C(C(=O)O)=N2 + [H]", "bond_dissociation_enthalpy_kj_per_mol": 393.1}
{"bond": "C-H", "radicals_formed": "CN(C)c1[c]c2[nH]c(C(=O)O)nc2cc1 + [H]", "bond_dissociation_enthalpy_kj_per_mol": 473.7}

CN(C)c1ccc2nc(C(N)=O)[nH]c2c1

{"bond": "C-N", "radicals_formed": "[CH3] + C[N]c1ccc2nc(C(N)=O)[nH]c2c1", "bond_dissociation_enthalpy_kj_per_mol": 285.3}
{"bond": "C-N", "radicals_formed": "C[N]C + NC(=O)c1nc2cc[c]cc2[nH]1", "bond_dissociation_enthalpy_kj_per_mol": 394.6}
{"bond": "C-C", "radicals_formed": "CN(C)c1ccc2n[c][nH]c2c1 + N[C]=O", "bond_dissociation_enthalpy_kj_per_mol": 462.7}
{"bond": "C-N", "radicals_formed": "CN(C)c1ccc2nc([C]=O)[nH]c2c1 + [NH2]", "bond_dissociation_enthalpy_kj_per_mol": 442.2}
{"bond": "C-H", "radicals_formed": "[CH2]N(C)c1ccc2nc(C(N)=O)[nH]c2c1 + [H]", "bond_dissociation_enthalpy_kj_per_mol": 376.3}
{"bond": "C-H", "radicals_formed": "CN(C)c1[c]cc2nc(C(N)=O)[nH]c2c1 + [H]", "bond_dissociation_enthalpy_kj_per_mol": 465.4}
{"bond": "C-H", "radicals_formed": "CN(C)c1c[c]c2nc(C(N)=O)[nH]c2c1 + [H]", "bond_dissociation_enthalpy_kj_per_mol": 477.6}
{"bond": "N-H", "radicals_formed": "CN(C)c1ccc2nc(C([NH])=O)[nH]c2c1 + [H]", "bond_dissociation_enthalpy_kj_per_mol": 483.4}
{"bond": "N-H", "radicals_formed": "CN(C)c1ccc2c(c1)[N]C(C(N)=O)=N2 + [H]", "bond_dissociation_enthalpy_kj_per_mol": 398.5}
{"bond": "C-H", "radicals_formed": "CN(C)c1[c]c2[nH]c(C(N)=O)nc2cc1 + [H]", "bond_dissociation_enthalpy_kj_per_mol": 472.5}